Bond strengths (calculated, gas phase, 298.15 K, ±0.5 kcal/mol)

C1=CC(c2ccccc2)C1

{"bond": "C-H", "radicals_formed": "[c]1ccc(C2C=CC2)cc1 + [H]", "bond_dissociation_enthalpy_kcal_per_mol": 112.9}
{"bond": "C-H", "radicals_formed": "[c]1ccccc1C1C=CC1 + [H]", "bond_dissociation_enthalpy_kcal_per_mol": 112.6}
{"bond": "C-H", "radicals_formed": "[c]1cccc(C2C=CC2)c1 + [H]", "bond_dissociation_enthalpy_kcal_per_mol": 112.4}
{"bond": "C-H", "radicals_formed": "[C]1=CC(c2ccccc2)C1 + [H]", "bond_dissociation_enthalpy_kcal_per_mol": 111.6}
{"bond": "C-H", "radicals_formed": "[C]1=CCC1c1ccccc1 + [H]", "bond_dissociation_enthalpy_kcal_per_mol": 111.6}
{"bond": "C-C", "radicals_formed": "[CH]1C=CC1 + [c]1ccccc1", "bond_dissociation_enthalpy_kcal_per_mol": 94.2}
{"bond": "C-H", "radicals_formed": "[CH]1C=CC1c1ccccc1 + [H]", "bond_dissociation_enthalpy_kcal_per_mol": 90.9}
{"bond": "C-H", "radicals_formed": "C1=C[C](c2ccccc2)C1 + [H]", "bond_dissociation_enthalpy_kcal_per_mol": 80.9}

C1=CC(c2ccco2)C1

{"bond": "C-H", "radicals_formed": "[c]1ccoc1C1C=CC1 + [H]", "bond_dissociation_enthalpy_kcal_per_mol": 120.0}
{"bond": "C-H", "radicals_formed": "[c]1coc(C2C=CC2)c1 + [H]", "bond_dissociation_enthalpy_kcal_per_mol": 119.7}
{"bond": "C-H", "radicals_formed": "[c]1ccc(C2C=CC2)o1 + [H]", "bond_dissociation_enthalpy_kcal_per_mol": 119.6}
{"bond": "C-H", "radicals_formed": "[C]1=CCC1c1ccco1 + [H]", "bond_dissociation_enthalpy_kcal_per_mol": 112.0}
{"bond": "C-H", "radicals_formed": "[C]1=CC(c2ccco2)C1 + [H]", "bond_dissociation_enthalpy_kcal_per_mol": 111.8}
{"bond": "C-C", "radicals_formed": "[CH]1C=CC1 + [c]1ccco1", "bond_dissociation_enthalpy_kcal_per_mol": 103.4}
{"bond": "C-H", "radicals_formed": "[CH]1C=CC1c1ccco1 + [H]", "bond_dissociation_enthalpy_kcal_per_mol": 91.6}
{"bond": "C-H", "radicals_formed": "C1=C[C](c2ccco2)C1 + [H]", "bond_dissociation_enthalpy_kcal_per_mol": 80.6}

C1=CC(c2cccs2)C1

{"bond": "C-H", "radicals_formed": "[c]1ccc(C2C=CC2)s1 + [H]", "bond_dissociation_enthalpy_kcal_per_mol": 117.4}
{"bond": "C-H", "radicals_formed": "[c]1ccsc1C1C=CC1 + [H]", "bond_dissociation_enthalpy_kcal_per_mol": 115.3}
{"bond": "C-H", "radicals_formed": "[c]1csc(C2C=CC2)c1 + [H]", "bond_dissociation_enthalpy_kcal_per_mol": 115.1}
{"bond": "C-H", "radicals_formed": "[C]1=CC(c2cccs2)C1 + [H]", "bond_dissociation_enthalpy_kcal_per_mol": 112.1}
{"bond": "C-H", "radicals_formed": "[C]1=CCC1c1cccs1 + [H]", "bond_dissociation_enthalpy_kcal_per_mol": 111.8}
{"bond": "C-C", "radicals_formed": "[CH]1C=CC1 + [c]1cccs1", "bond_dissociation_enthalpy_kcal_per_mol": 99.7}
{"bond": "C-H", "radicals_formed": "[CH]1C=CC1c1cccs1 + [H]", "bond_dissociation_enthalpy_kcal_per_mol": 91.0}
{"bond": "C-H", "radicals_formed": "C1=C[C](c2cccs2)C1 + [H]", "bond_dissociation_enthalpy_kcal_per_mol": 79.6}